# Bond strengths of C=Cc1cc(Br)cc(C=O)c1, computed (isolated molecules, 298.15 K, ±2 kJ/mol)

{"bond": "C-Br", "radicals_formed": "C=Cc1c[c]cc(C=O)c1 + [Br]", "bond_dissociation_enthalpy_kj_per_mol": 342}
{"bond": "C-H", "radicals_formed": "C=Cc1cc(Br)cc([C]=O)c1 + [H]", "bond_dissociation_enthalpy_kj_per_mol": 381}
{"bond": "C-C", "radicals_formed": "C=Cc1c[c]cc(Br)c1 + [CH]=O", "bond_dissociation_enthalpy_kj_per_mol": 412}
{"bond": "C-H", "radicals_formed": "C=[C]c1cc(Br)cc(C=O)c1 + [H]", "bond_dissociation_enthalpy_kj_per_mol": 433}
{"bond": "C-H", "radicals_formed": "[CH]=Cc1cc(Br)cc(C=O)c1 + [H]", "bond_dissociation_enthalpy_kj_per_mol": 464}
{"bond": "C-H", "radicals_formed": "C=Cc1[c]c(Br)cc(C=O)c1 + [H]", "bond_dissociation_enthalpy_kj_per_mol": 475}
{"bond": "C-H", "radicals_formed": "C=Cc1[c]c(C=O)cc(Br)c1 + [H]", "bond_dissociation_enthalpy_kj_per_mol": 475}
{"bond": "C-H", "radicals_formed": "C=Cc1cc(Br)[c]c(C=O)c1 + [H]", "bond_dissociation_enthalpy_kj_per_mol": 482}
{"bond": "C-C", "radicals_formed": "[CH]=C + O=Cc1c[c]cc(Br)c1", "bond_dissociation_enthalpy_kj_per_mol": 486}